Bond dissociation enthalpy by substituent, computed (gas phase, 298.15 K, machine-learned potential, ±1.9 kJ/mol):

substituent: molecule, product, bond dissociation enthalpy (kJ/mol)
phenyl: C=Cc1nc(-c2ccccc2)c[nH]1, C=CC1=NC(c2ccccc2)=C[N]1 + [H], 356.4
vinyl: C=Cc1c[nH]c(C=C)n1, C=CC1=C[N]C(C=C)=N1 + [H], 358.5
chloro: C=Cc1nc(Cl)c[nH]1, C=CC1=NC(Cl)=C[N]1 + [H], 361.2
bromo: C=Cc1nc(Br)c[nH]1, C=CC1=NC(Br)=C[N]1 + [H], 362.3
ethyl: C=Cc1nc(CC)c[nH]1, C=CC1=NC(CC)=C[N]1 + [H], 366.1
isopropyl: C=Cc1nc(C(C)C)c[nH]1, C=CC1=NC(C(C)C)=C[N]1 + [H], 366.8
carboxy: C=Cc1nc(C(=O)O)c[nH]1, C=CC1=NC(C(=O)O)=C[N]1 + [H], 386.1
trifluoromethyl: C=Cc1nc(C(F)(F)F)c[nH]1, C=CC1=NC(C(F)(F)F)=C[N]1 + [H], 387.9

phenyl: CCC(C)(C)Cc1ccccc1, CCC(C)(C)[CH]c1ccccc1 + [H], 382.0
acetyl: CCC(C)(C)CC(C)=O, CCC(C)(C)[CH]C(C)=O + [H], 385.0
methylthio: CCC(C)(C)CSC, CCC(C)(C)[CH]SC + [H], 385.5
cyano: CCC(C)(C)CC#N, CCC(C)(C)[CH]C#N + [H], 391.7
methyl: CCC(C)(C)CC, C[CH]C(C)(C)CC + [H], 412.6
bromo: CCC(C)(C)CBr, CCC(C)(C)[CH]Br + [H], 414.3
hydroxymethyl: CCC(C)(C)CCO, CCC(C)(C)[CH]CO + [H], 415.1
benzyl: CCC(C)(C)CCc1ccccc1, CCC(C)(C)[CH]Cc1ccccc1 + [H], 416.5

phenoxy: C=CC(O)CC(=O)COc1ccccc1, C=CC([O])CC(=O)COc1ccccc1 + [H], 448.9
fluoro: C=CC(O)CC(=O)CF, C=CC([O])CC(=O)CF + [H], 453.2
H: C=CC(O)CC(C)=O, C=CC([O])CC(C)=O + [H], 453.6
trimethylsilyl: C=CC(O)CC(=O)C[Si](C)(C)C, C=CC([O])CC(=O)C[Si](C)(C)C + [H], 453.6
benzyl: C=CC(O)CC(=O)CCc1ccccc1, C=CC([O])CC(=O)CCc1ccccc1 + [H], 453.7
bromo: C=CC(O)CC(=O)CBr, C=CC([O])CC(=O)CBr + [H], 453.9
2-hydroxyethyl: C=CC(O)CC(=O)CCCO, C=CC([O])CC(=O)CCCO + [H], 457.1